## Reaction thermochemistry (calculated, isolated molecules, 298.15 K, from a machine-learned potential, ±0.03 eV)

reaction: type; heat of reaction (eV); Gibbs energy of reaction (eV)
- N#Cc1ccc(Cl)nn1 + O (water) -> NC(=O)c1ccc(Cl)nn1: addition of water to the C≡N bond; -1.170; -0.675
- N#Cc1ccc(Cl)nn1 + O[N+](=O)[O-] (nitric acid) -> N#Cc1nnc(Cl)cc1[N+](=O)[O-] + O (water): nitration of the aromatic ring with nitric acid; -0.788; -0.731
- N#Cc1ccc(Cl)nn1 + ClCl (chlorine) -> N#Cc1nnc(Cl)cc1Cl + Cl (hydrogen chloride): chlorination of the aromatic ring; -1.130; -1.109
- N#Cc1ccc(Cl)nn1 + O[N+](=O)[O-] (nitric acid) -> N#Cc1cc([N+](=O)[O-])c(Cl)nn1 + O (water): nitration of the aromatic ring with nitric acid; -0.752; -0.700
- N#Cc1ccc(Cl)nn1 + C (methane) -> C#N (hydrogen cyanide) + Cc1ccc(Cl)nn1: exchange of groups with methane; 0.054; 0.009
- N#Cc1ccc(Cl)nn1 + ClCl (chlorine) -> N#Cc1cc(Cl)c(Cl)nn1 + Cl (hydrogen chloride): chlorination of the aromatic ring; -1.114; -1.091
- N#Cc1ccc(F)nn1 + ClCl (chlorine) -> N#Cc1nnc(F)cc1Cl + Cl (hydrogen chloride): chlorination of the aromatic ring; -1.123; -1.101
- N#Cc1ccc(F)nn1 + ClCl (chlorine) -> N#Cc1cc(Cl)c(F)nn1 + Cl (hydrogen chloride): chlorination of the aromatic ring; -1.083; -1.062
- N#Cc1ccc(F)nn1 + O[N+](=O)[O-] (nitric acid) -> N#Cc1nnc(F)cc1[N+](=O)[O-] + O (water): nitration of the aromatic ring with nitric acid; -0.773; -0.716
- N#Cc1ccc(F)nn1 + C (methane) -> C#N (hydrogen cyanide) + Cc1ccc(F)nn1: exchange of groups with methane; 0.062; 0.020
- N#Cc1ccc(F)nn1 + O (water) -> NC(=O)c1ccc(F)nn1: addition of water to the C≡N bond; -1.170; -0.676
- N#Cc1ccc(F)nn1 + O[N+](=O)[O-] (nitric acid) -> N#Cc1cc([N+](=O)[O-])c(F)nn1 + O (water): nitration of the aromatic ring with nitric acid; -0.731; -0.679
- N#Cc1ccc(N)nn1 + ClCl (chlorine) -> N#Cc1nnc(N)cc1Cl + Cl (hydrogen chloride): chlorination of the aromatic ring; -1.161; -1.141
- N#Cc1ccc(N)nn1 + ClCl (chlorine) -> N#Cc1cc(Cl)c(N)nn1 + Cl (hydrogen chloride): chlorination of the aromatic ring; -1.240; -1.220
- N#Cc1ccc(N)nn1 + C (methane) -> C#N (hydrogen cyanide) + Cc1ccc(N)nn1: exchange of groups with methane; 0.198; 0.159
- N#Cc1ccc(N)nn1 + O[N+](=O)[O-] (nitric acid) -> N#Cc1nnc(N)cc1[N+](=O)[O-] + O (water): nitration of the aromatic ring with nitric acid; -0.880; -0.826
- N#Cc1ccc(N)nn1 + O (water) -> NC(=O)c1ccc(N)nn1: addition of water to the C≡N bond; -1.111; -0.618
- N#Cc1ccc(N)nn1 + O[N+](=O)[O-] (nitric acid) -> N#Cc1cc([N+](=O)[O-])c(N)nn1 + O (water): nitration of the aromatic ring with nitric acid; -1.149; -1.087
- NC(=O)c1ccc(-c2ccccc2)nn1 + O[N+](=O)[O-] (nitric acid) -> NC(=O)c1nnc(-c2ccccc2)cc1[N+](=O)[O-] + O (water): nitration of the aromatic ring with nitric acid; -0.813; -0.749
- NC(=O)c1ccc(-c2ccccc2)nn1 + C (methane) -> Cc1ccc(-c2ccccc2)nn1 + NC=O (formamide): exchange of groups with methane; 0.466; 0.321
- NC(=O)c1ccc(-c2ccccc2)nn1 + O (water) -> N (ammonia) + O=C(O)c1ccc(-c2ccccc2)nn1: hydrolysis of the C(=O)-N bond; 0.181; 0.198
- NC(=O)c1ccc(-c2ccccc2)nn1 + O[N+](=O)[O-] (nitric acid) -> NC(=O)c1cc([N+](=O)[O-])c(-c2ccccc2)nn1 + O (water): nitration of the aromatic ring with nitric acid; -0.905; -0.849
- NC(=O)c1ccc(-c2ccccc2)nn1 + ClCl (chlorine) -> NC(=O)c1cc(Cl)c(-c2ccccc2)nn1 + Cl (hydrogen chloride): chlorination of the aromatic ring; -1.111; -1.084
- NC(=O)c1ccc(-c2ccccc2)nn1 + ClCl (chlorine) -> NC(=O)c1nnc(-c2ccccc2)cc1Cl + Cl (hydrogen chloride): chlorination of the aromatic ring; -0.995; -0.969
- NC(=O)c1ccc(Br)nn1 + O[N+](=O)[O-] (nitric acid) -> NC(=O)c1cc([N+](=O)[O-])c(Br)nn1 + O (water): nitration of the aromatic ring with nitric acid; -0.812; -0.758
- NC(=O)c1ccc(Br)nn1 + C (methane) -> Cc1ccc(Br)nn1 + NC=O (formamide): exchange of groups with methane; 0.431; 0.295
- NC(=O)c1ccc(Br)nn1 + ClCl (chlorine) -> NC(=O)c1nnc(Br)cc1Cl + Cl (hydrogen chloride): chlorination of the aromatic ring; -0.962; -0.937
- NC(=O)c1ccc(Br)nn1 + Cl (hydrogen chloride) -> NC(=O)c1ccc(Cl)nn1 + Br (hydrogen bromide): exchange of bromine for chlorine; 0.025; 0.025
- NC(=O)c1ccc(Br)nn1 + O[N+](=O)[O-] (nitric acid) -> NC(=O)c1nnc(Br)cc1[N+](=O)[O-] + O (water): nitration of the aromatic ring with nitric acid; -0.740; -0.680
- NC(=O)c1ccc(Br)nn1 + ClCl (chlorine) -> NC(=O)c1cc(Cl)c(Br)nn1 + Cl (hydrogen chloride): chlorination of the aromatic ring; -1.136; -1.110
- NC(=O)c1ccc(Br)nn1 + O (water) -> N (ammonia) + O=C(O)c1ccc(Br)nn1: hydrolysis of the C(=O)-N bond; 0.212; 0.229
- NC(=O)c1ccc(C2CC2)nn1 + O (water) -> N (ammonia) + O=C(O)c1ccc(C2CC2)nn1: hydrolysis of the C(=O)-N bond; 0.173; 0.191
- NC(=O)c1ccc(C2CC2)nn1 + ClCl (chlorine) -> NC(=O)c1ccc(C2CC2Cl)nn1 + Cl (hydrogen chloride): chlorination of a saturated carbon; -1.207; -1.181
- NC(=O)c1ccc(C2CC2)nn1 + ClCl (chlorine) -> NC(=O)c1ccc(C2(Cl)CC2)nn1 + Cl (hydrogen chloride): chlorination of a saturated carbon; -1.196; -1.157
- NC(=O)c1ccc(C2CC2)nn1 + ClCl (chlorine) -> NC(=O)c1cc(Cl)c(C2CC2)nn1 + Cl (hydrogen chloride): chlorination of the aromatic ring; -1.205; -1.182
- NC(=O)c1ccc(C2CC2)nn1 + [H][H] (hydrogen) -> CC(C)c1ccc(C(N)=O)nn1: opening of the three-membered ring with hydrogen; -1.539; -1.200
- NC(=O)c1ccc(C2CC2)nn1 + ClCl (chlorine) -> NC(=O)c1nnc(C2CC2)cc1Cl + Cl (hydrogen chloride): chlorination of the aromatic ring; -0.997; -0.968
- NC(=O)c1ccc(C2CC2)nn1 + [H][H] (hydrogen) -> CCCc1ccc(C(N)=O)nn1: opening of the three-membered ring with hydrogen; -1.492; -1.169
- NC(=O)c1ccc(C2CC2)nn1 + O[N+](=O)[O-] (nitric acid) -> NC(=O)c1nnc(C2CC2)cc1[N+](=O)[O-] + O (water): nitration of the aromatic ring with nitric acid; -0.821; -0.757